Conformers, calculated (isolated molecules, atoms numbered as in the SMILES, hydrogens last, machine-learned potential, ±0.4 kJ/mol)

CP(C)c1cc(S)c2c(N[C@@H](CN)c3cnc(N)o3)c[nH]c2c1:

| conformer | shape | relative energy (kJ/mol) |
| --- | --- | --- |
| 1 | C1-P2-C4-C5 52°; C5-C6-S7-H31 145°; C8-C9-N10-C11 -173°; C9-N10-C11-C12 165°; N10-C11-C12-N13 -56°; hydrogen bond N10-H···N13 2.23 Å | 0.00 |
| 2 | C1-P2-C4-C5 -50°; C5-C6-S7-H31 124°; C8-C9-N10-C11 -167°; C9-N10-C11-C12 69°; N10-C11-C12-N13 -159° | 8.69 |
| 3 | C1-P2-C4-C5 130°; C5-C6-S7-H31 -136°; C8-C9-N10-C11 173°; C9-N10-C11-C12 81°; N10-C11-C12-N13 59° | 9.32 |
| 4 | C1-P2-C4-C5 -140°; C5-C6-S7-H31 25°; C8-C9-N10-C11 170°; C9-N10-C11-C12 175°; N10-C11-C12-N13 -175° | 9.56 |
| 5 | C1-P2-C4-C5 173°; C5-C6-S7-H31 9°; C8-C9-N10-C11 84°; C9-N10-C11-C12 66°; N10-C11-C12-N13 54° | 10.85 |

CP(C)c1cc([N+](=O)[O-])cc(CO[C@@]2(CN)CC[C@@H](CN)O2)c1F:

| conformer | shape | relative energy (kJ/mol) |
| --- | --- | --- |
| 1 | C1-P2-C4-C5 -131°; C5-C6-N7-O8 178°; C10-C11-C12-O13 -29°; C11-C12-O13-C14 -82°; C12-O13-C14-C15 -179° | 0.00 |
| 2 | C1-P2-C4-C5 115°; C5-C6-N7-O8 -179°; C10-C11-C12-O13 -26°; C11-C12-O13-C14 -84°; C12-O13-C14-C15 178° | 0.00 |
| 3 | C1-P2-C4-C5 13°; C5-C6-N7-O8 -179°; C10-C11-C12-O13 32°; C11-C12-O13-C14 93°; C12-O13-C14-C15 174° | 0.43 |
| 4 | C1-P2-C4-C5 128°; C5-C6-N7-O8 -178°; C10-C11-C12-O13 -9°; C11-C12-O13-C14 -106°; C12-O13-C14-C15 64° | 1.98 |
| 5 | C1-P2-C4-C5 128°; C5-C6-N7-O8 -178°; C10-C11-C12-O13 -5°; C11-C12-O13-C14 178°; C12-O13-C14-C15 175° | 5.86 |

CP(C)c1cc([N+](=O)[O-])ccc1F:

| conformer | shape | relative energy (kJ/mol) |
| --- | --- | --- |
| 1 | C1-P2-C4-C5 115°; C5-C6-N7-O8 -179° | 0.00 |
| 2 | C1-P2-C4-C5 129°; C5-C6-N7-O8 -180° | 3.37 |
| 3 | C1-P2-C4-C5 51°; C5-C6-N7-O8 -180° | 7.21 |

CP(C)c1cc([Si](C)(C)C)ccc1O:

| conformer | shape | relative energy (kJ/mol) |
| --- | --- | --- |
| 1 | C1-P2-C4-C5 52°; C5-C6-Si7-C8 67°; C12-C13-O14-H33 -180° | 0.00 |
| 2 | C1-P2-C4-C5 52°; C5-C6-Si7-C8 28°; C12-C13-O14-H33 180° | 0.13 |
| 3 | C1-P2-C4-C5 -14°; C5-C6-Si7-C8 113°; C12-C13-O14-H33 -5° | 11.57 |
| 4 | C1-P2-C4-C5 129°; C5-C6-Si7-C8 179°; C12-C13-O14-H33 0° | 12.46 |
| 5 | C1-P2-C4-C5 127°; C5-C6-Si7-C8 -10°; C12-C13-O14-H33 -180° | 17.77 |